# Computed proton affinities of C#Cc1ccc(C(=O)OC)cc1 (gas phase, 298.15 K, ±2 kJ/mol)

ion formed,atom,proton affinity (kJ/mol)
C#Cc1ccc(C(=[OH+])OC)cc1,O,845
C#Cc1ccc(C(=O)[OH+]C)cc1,O,758